Conformers, computed (isolated molecules, atoms numbered as in the SMILES, hydrogens last, ±0.1 kcal/mol)

O=C(O)C/C=C/C=C/C=C\Br:

conformer: shape, relative energy (kcal/mol)
1: O1-C2-O3-H12 0°; O1-C2-C4-C5 11°; C2-C4-C5-C6 128°; C5-C6-C7-C8 179°; C7-C8-C9-C10 179°, 0.00
2: O1-C2-O3-H12 1°; O1-C2-C4-C5 -123°; C2-C4-C5-C6 117°; C5-C6-C7-C8 180°; C7-C8-C9-C10 -180°, 0.37
3: O1-C2-O3-H12 1°; O1-C2-C4-C5 29°; C2-C4-C5-C6 3°; C5-C6-C7-C8 -180°; C7-C8-C9-C10 -179°, 1.73
4: O1-C2-O3-H12 -1°; O1-C2-C4-C5 -12°; C2-C4-C5-C6 -131°; C5-C6-C7-C8 -30°; C7-C8-C9-C10 -180°, 3.21

CC(=O)NN1C[C@@H](Br)CC1=O:

1: C1-C2-N4-N5 166°; C2-N4-N5-C6 83°, 0.00
2: C1-C2-N4-N5 -169°; C2-N4-N5-C6 -82°, 0.70
3: C1-C2-N4-N5 167°; C2-N4-N5-C6 78°, 1.22
4: C1-C2-N4-N5 166°; C2-N4-N5-C6 81°, 1.25
5: C1-C2-N4-N5 -166°; C2-N4-N5-C6 -75°, 2.01

NC(=O)Nc1ccco1:

1: H10-N1-C2-O3 13°; N1-C2-N4-C5 -15°; C2-N4-C5-C6 -120°, 0.00
2: H10-N1-C2-O3 -16°; N1-C2-N4-C5 -10°; C2-N4-C5-C6 58°, 0.13
3: H10-N1-C2-O3 14°; N1-C2-N4-C5 -176°; C2-N4-C5-C6 -5°, 0.74
4: H10-N1-C2-O3 14°; N1-C2-N4-C5 -179°; C2-N4-C5-C6 91°, 2.88

CC(=O)[C@@H]1CSCC[C@@H](S(N)(=O)=O)C1:

1: C1-C2-C4-C5 -147°; C8-C9-S10-N11 -175°; C9-S10-N11-H26 101°, 0.00
2: C1-C2-C4-C5 -180°; C8-C9-S10-N11 68°; C9-S10-N11-H26 -114°, 1.35
3: C1-C2-C4-C5 -160°; C8-C9-S10-N11 -59°; C9-S10-N11-H26 117°, 2.11
4: C1-C2-C4-C5 -60°; C8-C9-S10-N11 -174°; C9-S10-N11-H26 113°, 2.73
5: C1-C2-C4-C5 -61°; C8-C9-S10-N11 61°; C9-S10-N11-H26 121°, 2.98

CC(=O)[C@@H]1CSCC[C@H](S(N)(=O)=O)C1:

1: C1-C2-C4-C5 -145°; C8-C9-S10-N11 171°; C9-S10-N11-H26 127°, 0.00
2: C1-C2-C4-C5 178°; C8-C9-S10-N11 61°; C9-S10-N11-H26 118°, 0.16
3: C1-C2-C4-C5 -53°; C8-C9-S10-N11 -65°; C9-S10-N11-H26 123°, 0.68
4: C1-C2-C4-C5 84°; C8-C9-S10-N11 171°; C9-S10-N11-H26 -108°, 1.17
5: C1-C2-C4-C5 40°; C8-C9-S10-N11 175°; C9-S10-N11-H26 -117°, 1.20

COC(=O)c1ccccc1Cc1ccccc1:

1: C1-O2-C3-O4 0°; O2-C3-C5-C6 -29°; C9-C10-C11-C12 109°; C10-C11-C12-C13 -52°, 0.00
2: C1-O2-C3-O4 -7°; O2-C3-C5-C6 147°; C9-C10-C11-C12 121°; C10-C11-C12-C13 -29°, 0.46
3: C1-O2-C3-O4 1°; O2-C3-C5-C6 15°; C9-C10-C11-C12 -11°; C10-C11-C12-C13 100°, 0.70